A distorted molecule, computed forces (eV/Å, ±0.009) and positions (Å). Atoms in the order of the SMILES, hydrogens last

C#CN1C[C@@H]1CC

Energy above the relaxed shape: 7.38 eV

{"atoms": ["C", "C", "N", "C", "C", "C", "C", "H", "H", "H", "H", "H", "H", "H", "H", "H"],
 "forces": [[2.71, 6.63, 2.01], [-2.8, -6.69, -0.49], [2.46, -2.92, -2.71], [-5.41, -2.74, -0.73], [-5.53, 0.7, -3.17], [-14.96, -1.78, -13.17], [-0.43, -3.84, 1.02], [0.02, 0.98, 1.19], [3.03, 1.87, 1.0], [1.25, 1.3, 1.37], [3.35, 0.52, 2.67], [-1.3, 4.68, 0.02], [17.39, -0.5, 11.66], [3.09, -0.16, 0.45], [-3.33, 1.66, -0.38], [0.46, 0.29, -0.74]],
 "positions": [[0.35, -2.52, -2.04], [0.78, -1.3, -1.52], [0.97, -0.42, -0.38], [1.39, 0.9, -1.05], [0.11, 0.62, -0.2], [-0.32, 1.05, 1.24], [-1.27, 0.09, 1.84], [0.31, -3.16, -2.95], [1.97, 1.51, -0.52], [1.09, 0.76, -2.14], [-1.08, 0.5, -1.07], [-0.81, 1.88, 1.03], [0.36, 0.96, 1.69], [-2.39, -0.03, 1.38], [-0.45, -0.88, 1.92], [-1.5, 0.28, 2.92]]}